Computed conformers (isolated molecules, atoms numbered as in the SMILES, hydrogens last, from a machine-learned potential, ±0.4 kJ/mol)

**FC(F)[C@@H]1[C@H]2CNC[C@@H](C(F)(F)F)[C@@H]2CCN[C@@H]1C(F)F**

conformer: shape | ΔE (kJ/mol)
1: F1-C2-C4-C5 63°; C8-C9-C10-F11 -37°; N17-C18-C19-F20 -65°; C4 on C5 equatorial; C10 on C9 equatorial; C15 on C14 equatorial | 0.0
2: F1-C2-C4-C5 -65°; C8-C9-C10-F11 -39°; N17-C18-C19-F20 -175°; C4 on C5 equatorial; C10 on C9 equatorial; C15 on C14 equatorial | 9.3
3: F1-C2-C4-C5 -52°; C8-C9-C10-F11 70°; N17-C18-C19-F20 -169°; C4 on C5 equatorial; C10 on C9 equatorial; C15 on C14 equatorial | 9.4
4: F1-C2-C4-C5 56°; C8-C9-C10-F11 63°; N17-C18-C19-F20 -72°; C4 on C5 equatorial; C10 on C9 equatorial; C15 on C14 equatorial | 20.8
5: F1-C2-C4-C5 -158°; C8-C9-C10-F11 66°; N17-C18-C19-F20 -57°; C4 on C5 equatorial; C10 on C9 equatorial; C15 on C14 equatorial | 21.1

**CS[C@@H]1Nc2c(CC[C@@H](N)[C@@H]3N[C@@H]3C(=O)O)cc(Cl)cc21**

1: C1-S2-C3-N4 -82°; C5-C6-C7-C8 130°; C6-C7-C8-C9 -67°; C7-C8-C9-N10 -175°; C8-C9-N10-H32 -62°; hydrogen bond N12-H···O15 2.20 Å | 0.0
2: C1-S2-C3-N4 55°; C5-C6-C7-C8 -61°; C6-C7-C8-C9 176°; C7-C8-C9-N10 -61°; C8-C9-N10-H32 -168° | 2.5
3: C1-S2-C3-N4 -72°; C5-C6-C7-C8 41°; C6-C7-C8-C9 61°; C7-C8-C9-N10 -80°; C8-C9-N10-H32 77° | 3.4
4: C1-S2-C3-N4 56°; C5-C6-C7-C8 -7°; C6-C7-C8-C9 -86°; C7-C8-C9-N10 55°; C8-C9-N10-H32 50°; hydrogen bond N4-H···O15 2.19 Å; hydrogen bond O16-H···N12 2.00 Å | 4.4
5: C1-S2-C3-N4 -71°; C5-C6-C7-C8 160°; C6-C7-C8-C9 -64°; C7-C8-C9-N10 -178°; C8-C9-N10-H32 178° | 5.1

**CS[C@@H]1Nc2c(CC[C@@H](N)[C@@H]3N[C@H]3C(=O)O)cc(Cl)cc21**

1: C1-S2-C3-N4 56°; C5-C6-C7-C8 64°; C6-C7-C8-C9 63°; C7-C8-C9-N10 101°; C8-C9-N10-H32 -177°; hydrogen bond O16-H···N12 2.00 Å | 0.0
2: C1-S2-C3-N4 175°; C5-C6-C7-C8 144°; C6-C7-C8-C9 -56°; C7-C8-C9-N10 -177°; C8-C9-N10-H32 -57°; hydrogen bond N4-H···O15 2.05 Å; hydrogen bond O16-H···N12 1.98 Å | 6.0
3: C1-S2-C3-N4 56°; C5-C6-C7-C8 71°; C6-C7-C8-C9 57°; C7-C8-C9-N10 67°; C8-C9-N10-H32 -37°; hydrogen bond O16-H···N12 1.97 Å | 6.7
4: C1-S2-C3-N4 55°; C5-C6-C7-C8 -75°; C6-C7-C8-C9 -177°; C7-C8-C9-N10 172°; C8-C9-N10-H32 75° | 6.7
5: C1-S2-C3-N4 56°; C5-C6-C7-C8 38°; C6-C7-C8-C9 74°; C7-C8-C9-N10 169°; C8-C9-N10-H32 175° | 12.8